**Computed electron affinities of radicals (isolated molecules, 298.15 K, machine-learned potential, ±2 kJ/mol)**

radical	anion	electron affinity (kJ/mol)
[NH]S(=O)(=O)c1ccoc1	[NH-]S(=O)(=O)c1ccoc1	329
[NH]S(=O)(=O)c1cccs1	[NH-]S(=O)(=O)c1cccs1	336
[NH]S(=O)(=O)c1ccco1	[NH-]S(=O)(=O)c1ccco1	346
[NH]S(=O)(=O)c1ccn[nH]1	[NH-]S(=O)(=O)c1ccn[nH]1	362
[NH]S(=O)(=O)c1ccns1	[NH-]S(=O)(=O)c1ccns1	366
[NH]S(=O)(=O)c1ccno1	[NH-]S(=O)(=O)c1ccno1	375
[NH]S(=O)(=O)c1ccnnc1	[NH-]S(=O)(=O)c1ccnnc1	381
NS(=O)(=O)C1=CC=N[N]1	NS(=O)(=O)c1ccn[n-]1	385
[NH]S(=O)(=O)c1ccnc(F)c1Br	[NH-]S(=O)(=O)c1ccnc(F)c1Br	385